Conformers, calculated (gas phase, atoms numbered as in the SMILES, hydrogens last, from a machine-learned potential, ±0.1 kcal/mol)

**CN(CNO)[C@@]1(C)[C@@H](CO)CC[C@@H]1/C=N\O**

conformer,shape,energy above the lowest (kcal/mol)
1,C1-N2-C3-N4 -69°; N2-C3-N4-O5 -81°; C3-N4-O5-H23 119°; C1-N2-C6-C7 -46°; C6-C8-C9-O10 -65°; hydrogen bond O10-H···N2 1.90 Å,0.00
2,C1-N2-C3-N4 89°; N2-C3-N4-O5 -159°; C3-N4-O5-H23 -126°; C1-N2-C6-C7 74°; C6-C8-C9-O10 55°; hydrogen bond O10-H···N2 2.15 Å,1.49
3,C1-N2-C3-N4 76°; N2-C3-N4-O5 169°; C3-N4-O5-H23 -101°; C1-N2-C6-C7 -50°; C6-C8-C9-O10 176°,2.09
4,C1-N2-C3-N4 76°; N2-C3-N4-O5 -176°; C3-N4-O5-H23 125°; C1-N2-C6-C7 76°; C6-C8-C9-O10 -59°; hydrogen bond O10-H···N2 1.90 Å,4.03
5,C1-N2-C3-N4 80°; N2-C3-N4-O5 167°; C3-N4-O5-H23 126°; C1-N2-C6-C7 80°; C6-C8-C9-O10 -65°,4.38

**CN(CNO)[C@@]1(C)[C@@H](CO)CC[C@H]1/C=N/O**

conformer,shape,energy above the lowest (kcal/mol)
1,C1-N2-C3-N4 -83°; N2-C3-N4-O5 -174°; C3-N4-O5-H23 -125°; C1-N2-C6-C7 -67°; C6-C8-C9-O10 -167°,0.00
2,C1-N2-C3-N4 97°; N2-C3-N4-O5 -76°; C3-N4-O5-H23 127°; C1-N2-C6-C7 176°; C6-C8-C9-O10 -66°,0.14
3,C1-N2-C3-N4 -93°; N2-C3-N4-O5 64°; C3-N4-O5-H23 128°; C1-N2-C6-C7 -66°; C6-C8-C9-O10 -174°,0.97
4,C1-N2-C3-N4 77°; N2-C3-N4-O5 -81°; C3-N4-O5-H23 -125°; C1-N2-C6-C7 59°; C6-C8-C9-O10 -176°,2.97
5,C1-N2-C3-N4 -76°; N2-C3-N4-O5 60°; C3-N4-O5-H23 132°; C1-N2-C6-C7 175°; C6-C8-C9-O10 -174°,2.98

**CN(CNO)[C@@]1(C)[C@H](CO)CC[C@@H]1/C=N/O**

conformer,shape,energy above the lowest (kcal/mol)
1,C1-N2-C3-N4 -82°; N2-C3-N4-O5 -175°; C3-N4-O5-H23 -126°; C1-N2-C6-C7 43°; C6-C8-C9-O10 59°; hydrogen bond O10-H···N2 1.98 Å,0.00
2,C1-N2-C3-N4 -103°; N2-C3-N4-O5 59°; C3-N4-O5-H23 130°; C1-N2-C6-C7 45°; C6-C8-C9-O10 60°; hydrogen bond O10-H···N2 2.02 Å,0.06
3,C1-N2-C3-N4 55°; N2-C3-N4-O5 119°; C3-N4-O5-H23 -135°; C1-N2-C6-C7 36°; C6-C8-C9-O10 61°; hydrogen bond O10-H···N2 2.00 Å,3.25
4,C1-N2-C3-N4 -82°; N2-C3-N4-O5 71°; C3-N4-O5-H23 -124°; C1-N2-C6-C7 67°; C6-C8-C9-O10 70°,3.98
5,C1-N2-C3-N4 158°; N2-C3-N4-O5 -74°; C3-N4-O5-H23 97°; C1-N2-C6-C7 -31°; C6-C8-C9-O10 -69°; hydrogen bond O5-H···N15 2.00 Å,4.62